**Calculated enthalpies of isomers (isolated molecules, 298.15 K)**

**C10H8FN5O2 (±0.3 kcal/mol)**

isomer,ΔH relative to the lowest isomer listed (kcal/mol)
NC(=O)Nc1ccc(F)c2ncc(/C=N/O)nc12,0.0
NC(=O)Nc1ccc(F)c2ncc(/C=N\O)nc12,2.8

**C12H20N2O2 (±0.7 kcal/mol)**

isomer,ΔH relative to the lowest isomer listed (kcal/mol)
CC(=O)N[C@H]1CCC[C@]2(C=O)CNCC[C@H]12,0.0
O=C(OC1CCNCC1)[C@]12CC[C@H]1CCN2,26.0
COC(Cc1ccc(N)cc1)(OC)N(C)C,34.2
COC(CN(C)C)(OC)c1ccc(N)cc1,38.6
C=C(C#N)[C@H]1CN(C)[C@@H](OCC)C[C@@H]1OC,50.7

**C15H15NS (±0.7 kcal/mol)**

isomer,ΔH relative to the lowest isomer listed (kcal/mol)
C1=C[C@H](c2ccncc2)[C@@H](c2cccs2)CC1,0.0
C=Cc1ccc(C)cc1CSc1cccnc1,1.6
Nc1ccc(/C(=C/c2cccs2)C2CC2)cc1,16.2
C=CC[C@H](C=C)S/C=C/c1ccc(C#N)cc1,32.3
C=CC/C=C/S[C@H](C=C)c1ccc(C#N)cc1,34.9
C=C[C@H](S/C=C\C1CC1)c1ccc(C#N)cc1,40.0

**C9H8F3NO (±0.2 kcal/mol)**

isomer,ΔH relative to the lowest isomer listed (kcal/mol)
FC(F)(F)/C=C/OCc1ccncc1,0.0
FC(F)(F)/C=C\OCc1ccncc1,2.7

**C6H10O2 (±0.18 kcal/mol)**

isomer,ΔH relative to the lowest isomer listed (kcal/mol)
C#C[C@H](O)[C@@H](O)CC,0.0
C#C[C@H](O)[C@H](O)CC,0.2

**C7H14NO2P (±0.5 kcal/mol)**

isomer,ΔH relative to the lowest isomer listed (kcal/mol)
CP(C)(=O)C/C=C\CC(N)=O,0.0
C=CCNC(=O)CP(C)(C)=O,8.9
CP(C)C[C@H](CC=O)C(N)=O,31.4
CC(=O)N/C=C\[C@H](O)P(C)C,44.0
CN(CC=O)C(=O)CP(C)C,44.6
CN(/C=C/P(C)C)CC(=O)O,47.5
CP(C)C[C@](O)(C#N)CCO,50.4
CP(C)/C=C/C(=O)OCCN,50.5
CP(C)[C@](O)(C#N)CCCO,51.8
COC/C=N/C(=O)CP(C)C,64.4
CC/C=N/OC(=O)CP(C)C,71.2
CC(=O)C/C(CP(C)C)=N/O,73.6

**C12H17NOS (±0.7 kcal/mol)**

isomer,ΔH relative to the lowest isomer listed (kcal/mol)
CSCN(C)C(=O)CCc1ccccc1,0.0
O[C@H]1C[C@@H](S)C[C@@H](Nc2ccccc2)C1,2.6
CC(C)(C)CC(=S)OCc1ccncc1,13.6
CO/C(CSC)=N/CCc1ccccc1,19.1

**C16H30ClNO3S2 (±0.3 kcal/mol)**

isomer,ΔH relative to the lowest isomer listed (kcal/mol)
CC(C)[C@H]1CCCCS[C@H](S(N)(=O)=O)[C@@H]1C[C@H](Cl)CC1(O)CC1,0.0
CC(C)[C@H]1CCCCS[C@H](S(N)(=O)=O)[C@H]1C[C@@H](Cl)CC1(O)CC1,1.5
CC(C)[C@H]1CCCCS[C@H](S(N)(=O)=O)[C@@H]1C[C@@H](Cl)CC1(O)CC1,2.4
CC(C)[C@H]1CCCCS[C@H](S(N)(=O)=O)[C@H]1C[C@H](Cl)CC1(O)CC1,4.4